Distorted molecules, calculated positions (Å) and forces (eV/Å, ±0.009). Atoms in the order of the SMILES, hydrogens last

O=C(c1ccco1)[C@H]1CO1

Energy above the relaxed shape: 7.41 eV

{"atoms": ["O", "C", "C", "C", "C", "C", "O", "C", "C", "O", "H", "H", "H", "H", "H", "H"],
 "positions": [[0.29, 2.06, -0.81], [0.11, 0.85, -0.61], [0.5, 0.02, 0.47], [1.39, 0.68, 1.62], [1.53, -0.74, 2.38], [1.12, -1.63, 1.71], [0.22, -1.29, 0.62], [-0.96, -0.06, -1.72], [-1.97, 0.81, -1.99], [-0.92, 0.36, -2.91], [1.67, 1.52, 1.75], [2.16, -0.65, 3.21], [0.96, -2.76, 1.87], [-0.73, -1.06, -1.34], [-2.14, 1.69, -1.79], [-2.86, 0.07, -2.44]],
 "forces": [[0.21, -2.01, 0.86], [-2.68, -0.21, -3.51], [3.45, 4.97, 4.34], [-7.91, -18.78, -4.77], [5.74, 14.1, 4.97], [-7.66, -13.0, -6.72], [2.8, 1.41, 0.73], [6.75, -1.16, 8.61], [-4.97, -12.09, -5.78], [0.53, 2.37, -4.81], [3.71, 11.06, 1.82], [0.55, -0.89, 1.17], [0.78, 2.07, 0.02], [-1.42, -0.18, -0.8], [-1.09, 9.39, 2.24], [1.21, 2.93, 1.62]]}

COCC(O)(O)CCCO

Energy above the relaxed shape: 5.05 eV

{"atoms": ["C", "O", "C", "C", "O", "O", "C", "C", "C", "O", "H", "H", "H", "H", "H", "H", "H", "H", "H", "H", "H", "H", "H", "H"],
 "positions": [[1.71, 2.88, -1.65], [1.09, 1.72, -0.8], [-0.14, 1.64, -0.69], [-0.54, 0.41, 0.21], [0.27, 0.53, 1.34], [-1.73, 0.54, 0.47], [0.05, -0.86, -0.52], [-0.59, -2.24, -0.06], [-0.31, -2.41, 1.38], [-1.05, -1.66, 2.19], [1.33, 2.64, -2.65], [1.17, 3.71, -1.17], [2.63, 2.75, -1.59], [-0.47, 2.46, -0.17], [-0.68, 1.55, -1.76], [1.17, 0.95, 1.21], [-2.1, -0.43, 1.08], [1.07, -1.02, -0.48], [-0.33, -0.91, -1.6], [-1.71, -2.16, -0.05], [-0.18, -2.99, -0.54], [-0.72, -3.49, 1.61], [0.7, -2.52, 1.72], [-0.46, -0.88, 2.41]],
 "forces": [[-10.95, -1.83, 0.89], [10.54, 0.78, -1.91], [-7.11, -2.04, -2.69], [9.89, -0.31, -4.57], [2.4, 0.92, 2.99], [-10.1, -3.99, 4.11], [-5.35, -2.01, -2.13], [-1.5, 6.26, 2.9], [-0.64, -6.59, 0.13], [-0.63, 4.1, 2.45], [0.15, 0.52, 0.11], [0.94, 0.49, -0.57], [7.97, -0.57, 0.91], [-2.14, 2.62, 1.34], [0.49, 0.11, 2.14], [-2.05, -0.84, -0.45], [1.88, 3.89, -2.25], [2.09, 0.5, 0.13], [1.01, 0.88, 1.02], [0.88, -0.49, -0.86], [1.44, -3.6, -2.83], [0.83, 1.31, -0.38], [1.13, 0.54, -0.25], [-1.17, -0.65, -0.22]]}

NCOC(=S)CC(F)F

Energy above the relaxed shape: 0.31 eV

{"atoms": ["N", "C", "O", "C", "S", "C", "C", "F", "F", "H", "H", "H", "H", "H", "H", "H"],
 "positions": [[2.83, -0.73, -0.62], [1.55, -1.4, -0.28], [0.66, -0.55, 0.43], [-0.04, 0.3, -0.22], [0.01, 0.62, -1.83], [-1.04, 1.08, 0.69], [-2.44, 0.69, 0.34], [-2.65, -0.64, 0.56], [-3.29, 1.29, 1.17], [3.28, -0.42, 0.2], [2.63, -0.04, -1.29], [1.08, -1.76, -1.15], [1.8, -2.21, 0.41], [-0.86, 0.8, 1.74], [-0.9, 2.12, 0.57], [-2.73, 0.88, -0.69]],
 "forces": [[-2.23, -2.19, -0.51], [3.08, 0.13, 0.84], [0.18, -0.83, 1.25], [-1.72, 2.09, -0.24], [0.06, -0.08, -0.08], [0.98, -2.19, -0.15], [-0.21, -0.62, -0.15], [0.44, -0.42, -0.16], [-0.65, 0.98, 0.57], [0.58, 0.7, 0.91], [0.22, 0.96, -0.44], [-0.53, -0.29, -1.0], [-0.39, 0.29, -0.16], [-0.06, 0.08, -0.25], [0.13, 1.19, -0.25], [0.14, 0.19, -0.16]]}

CC(=O)/C=C/C=C/c1ccc(Cl)cc1

Energy above the relaxed shape: 0.37 eV

{"atoms": ["C", "C", "O", "C", "C", "C", "C", "C", "C", "C", "C", "Cl", "C", "C", "H", "H", "H", "H", "H", "H", "H", "H", "H", "H", "H"],
 "positions": [[0.87, 2.42, -4.11], [1.42, 1.02, -4.06], [2.05, 0.56, -5.0], [1.2, 0.21, -2.85], [0.53, 0.62, -1.76], [0.33, -0.19, -0.59], [-0.34, 0.25, 0.49], [-0.6, -0.48, 1.73], [-0.18, -1.8, 1.93], [-0.43, -2.46, 3.12], [-1.12, -1.8, 4.13], [-1.43, -2.61, 5.62], [-1.54, -0.49, 3.96], [-1.28, 0.16, 2.76], [-0.22, 2.41, -4.01], [1.27, 3.03, -3.3], [1.13, 2.87, -5.07], [1.63, -0.79, -2.89], [0.11, 1.62, -1.74], [0.76, -1.19, -0.61], [-0.69, 1.14, 0.46], [0.35, -2.33, 1.15], [-0.11, -3.48, 3.27], [-2.07, 0.01, 4.76], [-1.61, 1.18, 2.63]],
 "forces": [[0.02, 0.0, -0.02], [-0.03, 0.0, 0.04], [0.02, 0.0, -0.03], [-0.02, 0.04, 0.01], [0.0, 0.02, -0.01], [0.05, -0.18, 0.05], [2.3, -5.81, 0.2], [0.08, -0.12, -0.04], [-0.01, -0.02, 0.02], [0.02, -0.01, -0.02], [-0.01, 0.04, 0.01], [-0.01, 0.0, 0.0], [0.01, -0.03, -0.01], [0.0, 0.0, -0.02], [-0.02, 0.0, 0.0], [0.0, 0.0, -0.01], [0.0, 0.0, 0.02], [0.01, -0.02, 0.0], [0.0, 0.0, -0.01], [0.01, 0.0, -0.03], [-2.41, 6.05, -0.18], [-0.01, 0.01, 0.01], [0.0, 0.01, 0.0], [-0.01, 0.01, 0.01], [-0.01, 0.02, 0.0]]}

COC/C(O)=C/CC(C)=O

Energy above the relaxed shape: 0.46 eV

{"atoms": ["C", "O", "C", "C", "O", "C", "C", "C", "C", "O", "H", "H", "H", "H", "H", "H", "H", "H", "H", "H", "H", "H"],
 "positions": [[1.9, 1.72, 2.83], [1.32, 0.82, 1.94], [1.42, 1.34, 0.65], [0.76, 0.34, -0.35], [0.98, 0.84, -1.61], [0.16, -0.74, -0.01], [-0.41, -1.72, -0.97], [-1.55, -1.04, -1.72], [-2.96, -1.35, -1.31], [-1.3, -0.31, -2.64], [1.8, 1.29, 3.85], [1.44, 2.72, 2.84], [3.01, 1.82, 2.66], [2.5, 1.44, 0.28], [0.93, 2.28, 0.52], [0.37, 0.4, -2.22], [0.02, -0.98, 1.05], [-0.75, -2.64, -0.51], [0.36, -1.98, -1.75], [-3.18, -2.34, -1.45], [-3.68, -0.73, -1.83], [-3.01, -1.16, -0.22]],
 "forces": [[1.21, -0.08, 1.78], [-0.03, 0.55, -0.18], [0.58, -2.27, -1.95], [2.54, 4.41, 0.14], [-0.31, -0.64, 0.14], [-1.73, -3.05, 1.81], [0.4, -0.31, -1.59], [-0.51, -1.18, 0.24], [0.83, 2.41, 1.41], [0.31, 0.97, -0.87], [-0.07, 0.28, -0.73], [0.02, -0.35, -0.31], [-0.9, 0.06, -0.09], [-1.12, 0.0, 0.64], [-0.31, 0.77, 0.16], [0.03, 0.11, -0.07], [0.33, 0.45, -0.5], [0.04, 0.02, 0.28], [-0.73, 0.19, 0.68], [-0.42, -2.48, -0.42], [0.04, 0.16, -0.09], [-0.19, -0.03, -0.48]]}

C=CC/C=C/N[C@H](C=C)c1ccc(Cl)cc1

Energy above the relaxed shape: 0.45 eV

{"atoms": ["C", "C", "C", "C", "C", "N", "C", "C", "C", "C", "C", "C", "C", "Cl", "C", "C", "H", "H", "H", "H", "H", "H", "H", "H", "H", "H", "H", "H", "H", "H", "H", "H"],
 "positions": [[2.8, 1.43, -2.6], [3.11, 0.13, -2.64], [2.65, -0.91, -1.66], [1.62, -0.44, -0.68], [1.84, -0.41, 0.64], [0.94, -0.05, 1.63], [-0.26, 0.69, 1.25], [-0.84, 1.34, 2.48], [-0.97, 2.65, 2.62], [-1.3, -0.33, 0.65], [-1.35, -1.58, 0.92], [-2.34, -2.39, 0.37], [-3.27, -1.82, -0.49], [-4.5, -2.83, -1.19], [-3.23, -0.47, -0.81], [-2.24, 0.32, -0.25], [2.17, 1.83, -1.81], [3.17, 2.12, -3.34], [3.74, -0.23, -3.45], [2.25, -1.76, -2.23], [3.52, -1.3, -1.13], [0.67, -0.12, -1.08], [2.8, -0.75, 1.03], [1.39, 0.35, 2.44], [-0.01, 1.47, 0.53], [-1.17, 0.66, 3.26], [-0.65, 3.33, 1.85], [-1.4, 3.08, 3.51], [-0.61, -2.01, 1.58], [-2.39, -3.44, 0.59], [-3.96, -0.06, -1.49], [-2.2, 1.37, -0.49]],
 "forces": [[0.01, -0.02, 0.0], [0.02, 0.0, -0.02], [-0.02, 0.0, -0.01], [0.03, -0.02, 0.05], [-0.01, 0.01, -0.04], [0.14, 0.17, 0.15], [-0.37, -1.25, 0.08], [-0.04, -0.11, -0.11], [0.0, 0.02, -0.03], [0.18, 8.43, -1.94], [0.16, -4.88, 1.34], [-0.74, -0.4, -0.46], [0.3, -0.6, 0.36], [-0.01, 0.02, -0.01], [0.22, 0.74, -0.02], [0.16, -1.71, 0.58], [-0.01, 0.01, 0.02], [0.0, 0.0, -0.01], [-0.01, 0.0, 0.01], [0.01, 0.01, 0.0], [0.0, 0.0, 0.0], [-0.02, 0.01, -0.01], [0.0, 0.0, 0.0], [0.04, -0.03, -0.01], [-0.18, -0.2, -0.13], [0.01, 0.01, 0.0], [-0.01, -0.01, 0.01], [0.01, 0.01, 0.01], [0.01, -0.12, 0.04], [-0.03, 0.01, -0.02], [-0.03, -0.01, -0.02], [0.2, -0.08, 0.18]]}